## Conformers, calculated (isolated molecules, atoms numbered as in the SMILES, hydrogens last, from a machine-learned potential, ±0.4 kJ/mol)

### CC(=O)O[C@@H](O)C(=O)CO

conformer: shape | relative energy (kJ/mol)
1: C1-C2-O4-C5 -175°; C2-O4-C5-O6 -66°; O4-C5-O6-H15 65°; O4-C5-C7-O8 32°; C5-C7-C9-O10 -172°; hydrogen bond O6-H···O3 2.10 Å; hydrogen bond O10-H···O8 2.05 Å | 0.0
2: C1-C2-O4-C5 180°; C2-O4-C5-O6 -80°; O4-C5-O6-H15 97°; O4-C5-C7-O8 61°; C5-C7-C9-O10 38°; hydrogen bond O6-H···O10 1.82 Å; hydrogen bond O10-H···O3 1.95 Å | 0.3
3: C1-C2-O4-C5 -173°; C2-O4-C5-O6 145°; O4-C5-O6-H15 93°; O4-C5-C7-O8 -101°; C5-C7-C9-O10 41°; hydrogen bond O6-H···O8 2.04 Å; hydrogen bond O10-H···O3 1.91 Å | 0.8
4: C1-C2-O4-C5 179°; C2-O4-C5-O6 68°; O4-C5-O6-H15 -74°; O4-C5-C7-O8 103°; C5-C7-C9-O10 178°; hydrogen bond O6-H···O3 2.19 Å; hydrogen bond O10-H···O8 2.06 Å | 1.1
5: C1-C2-O4-C5 -173°; C2-O4-C5-O6 140°; O4-C5-O6-H15 94°; O4-C5-C7-O8 -107°; C5-C7-C9-O10 -180°; hydrogen bond O6-H···O8 2.08 Å; hydrogen bond O10-H···O8 2.07 Å | 2.7

### Nc1ccc(CC#COC(F)(F)F)cc1

1: H16-N1-C2-C3 -156°; C4-C5-C6-C7 86°; C8-O9-C10-F11 -180° | 0.0
2: H16-N1-C2-C3 -156°; C4-C5-C6-C7 84°; C8-O9-C10-F11 61° | 0.0
3: H16-N1-C2-C3 -156°; C4-C5-C6-C7 84°; C8-O9-C10-F11 61° | 0.0
4: H16-N1-C2-C3 -156°; C4-C5-C6-C7 87°; C8-O9-C10-F11 61° | 0.3
5: H16-N1-C2-C3 -27°; C4-C5-C6-C7 -91°; C8-O9-C10-F11 180° | 0.6

### NC(=O)c1ccc(C2CC2)cc1

1: H13-N1-C2-O3 158°; N1-C2-C4-C5 -20°; C6-C7-C8-C9 34° | 0.0
2: H13-N1-C2-O3 159°; N1-C2-C4-C5 163°; C6-C7-C8-C9 124° | 4.7

### N#Cc1nc2ccc(O)cc2[nH]1

1: C7-C8-O9-H15 0° | 0.0
2: C7-C8-O9-H15 180° | 1.4

### O=[N+]([O-])c1c(Cl)ncnc1CNc1ccc(O)cc1

1: O1-N2-C4-C5 -62°; N9-C10-C11-N12 133°; C10-C11-N12-C13 -82°; C11-N12-C13-C14 -169°; C15-C16-O17-H26 -179° | 0.0
2: O1-N2-C4-C5 116°; N9-C10-C11-N12 134°; C10-C11-N12-C13 -79°; C11-N12-C13-C14 -171°; C15-C16-O17-H26 -1° | 0.4
3: O1-N2-C4-C5 70°; N9-C10-C11-N12 -43°; C10-C11-N12-C13 -60°; C11-N12-C13-C14 155°; C15-C16-O17-H26 180° | 1.8
4: O1-N2-C4-C5 64°; N9-C10-C11-N12 -23°; C10-C11-N12-C13 166°; C11-N12-C13-C14 20°; C15-C16-O17-H26 1° | 4.6

### CC#C/C=C/C=N/CC#N

1: C4-C5-C6-N7 -180°; C6-N7-C8-C9 -121° | 0.0
2: C4-C5-C6-N7 -180°; C6-N7-C8-C9 121° | 0.0
3: C4-C5-C6-N7 -1°; C6-N7-C8-C9 -122° | 9.6
4: C4-C5-C6-N7 -1°; C6-N7-C8-C9 -178° | 16.6